**Computed bond dissociation enthalpy by substituent (gas phase, 298.15 K, from a machine-learned potential, ±0.5 kcal/mol)**

substituent: molecule, product, bond dissociation enthalpy (kcal/mol)
- bromo: CC(O)CBr, C[CH]CBr + [OH], 93.3
- isopropyl: CC(C)CC(C)O, C[CH]CC(C)C + [OH], 95.1
- chloro: CC(O)CCl, C[CH]CCl + [OH], 95.4
- trifluoromethyl: CC(O)CC(F)(F)F, C[CH]CC(F)(F)F + [OH], 95.4
- methylsulfonyl: CC(O)CS(C)(=O)=O, C[CH]CS(C)(=O)=O + [OH], 95.5
- methyl: CCC(C)O, C[CH]CC + [OH], 95.5
- methylthio: CSCC(C)O, C[CH]CSC + [OH], 96.2
- benzyl: CC(O)CCc1ccccc1, C[CH]CCc1ccccc1 + [OH], 96.3
- nitro: CC(O)C[N+](=O)[O-], C[CH]C[N+](=O)[O-] + [OH], 96.3
- cyclopropyl: CC(O)CC1CC1, C[CH]CC1CC1 + [OH], 96.4
- fluoro: CC(O)CF, C[CH]CF + [OH], 96.8
- cyano: CC(O)CC#N, C[CH]CC#N + [OH], 97.1
- hydroxymethyl: CC(O)CCO, C[CH]CCO + [OH], 97.2
- phenyl: CC(O)Cc1ccccc1, C[CH]Cc1ccccc1 + [OH], 97.3
- formyl: CC(O)CC=O, C[CH]CC=O + [OH], 97.4
- ethynyl: C#CCC(C)O, C#CC[CH]C + [OH], 97.6
- dimethylamino: CC(O)CN(C)C, C[CH]CN(C)C + [OH], 97.8
- methoxy: COCC(C)O, C[CH]COC + [OH], 98.0
- acetamido: CC(=O)NCC(C)O, C[CH]CNC(C)=O + [OH], 98.1
- carbamoyl: CC(O)CC(N)=O, C[CH]CC(N)=O + [OH], 98.5

- phenyl: CC(CCc1ccccc1)c1ccccc1, C[CH]c1ccccc1 + [CH2]Cc1ccccc1, 78.1
- dimethylamino: CC(CCc1ccccc1)N(C)C, C[CH]N(C)C + [CH2]Cc1ccccc1, 82.1
- carboxy: CC(CCc1ccccc1)C(=O)O, C[CH]C(=O)O + [CH2]Cc1ccccc1, 83.0
- amino: CC(N)CCc1ccccc1, C[CH]N + [CH2]Cc1ccccc1, 83.4
- methylthio: CSC(C)CCc1ccccc1, C[CH]SC + [CH2]Cc1ccccc1, 83.5
- carbamoyl: CC(CCc1ccccc1)C(N)=O, C[CH]C(N)=O + [CH2]Cc1ccccc1, 84.4
- mercapto: CC(S)CCc1ccccc1, C[CH]S + [CH2]Cc1ccccc1, 84.7
- tert-butyl: CC(CCc1ccccc1)C(C)(C)C, C[CH]C(C)(C)C + [CH2]Cc1ccccc1, 86.5
- methoxy: COC(C)CCc1ccccc1, C[CH]OC + [CH2]Cc1ccccc1, 86.9
- isopropyl: CC(C)C(C)CCc1ccccc1, C[CH]C(C)C + [CH2]Cc1ccccc1, 86.9
- cyclopropyl: CC(CCc1ccccc1)C1CC1, C[CH]C1CC1 + [CH2]Cc1ccccc1, 87.0
- hydroxy: CC(O)CCc1ccccc1, C[CH]O + [CH2]Cc1ccccc1, 87.4
- ethyl: CCC(C)CCc1ccccc1, C[CH]CC + [CH2]Cc1ccccc1, 87.5
- methyl: CC(C)CCc1ccccc1, C[CH]C + [CH2]Cc1ccccc1, 88.0
- nitro: CC(CCc1ccccc1)[N+](=O)[O-], C[CH][N+](=O)[O-] + [CH2]Cc1ccccc1, 88.6
- hydroxymethyl: CC(CO)CCc1ccccc1, C[CH]CO + [CH2]Cc1ccccc1, 88.6
- benzyl: CC(CCc1ccccc1)Cc1ccccc1, C[CH]Cc1ccccc1 + [CH2]Cc1ccccc1, 89.5
- acetoxy: CC(=O)OC(C)CCc1ccccc1, C[CH]OC(C)=O + [CH2]Cc1ccccc1, 90.3
- trifluoromethyl: CC(CCc1ccccc1)C(F)(F)F, C[CH]C(F)(F)F + [CH2]Cc1ccccc1, 90.8
- fluoro: CC(F)CCc1ccccc1, C[CH]F + [CH2]Cc1ccccc1, 92.3